Reaction enthalpies from bond strengths (calculated, isolated molecules, 298.15 K, bond dissociation enthalpies in kJ/mol, machine-learned potential, ±2 kJ/mol)

CN(CCO)C(=O)CC=O + C (methane) -> CC=O (acetaldehyde) + CC(=O)N(C)CCO: ΔH 4.3 kJ/mol
  broken: C-C in CN(CCO)C(=O)CC=O 333.1, C-H in C (methane) 438.0
  formed: C-C in CC=O (acetaldehyde) 353.0, C-H in CC(=O)N(C)CCO 413.8

CN(CCO)C(=O)CO + F (hydrogen fluoride) -> OCF + CN(C=O)CCO: ΔH 41.9 kJ/mol
  broken: C-C in CN(CCO)C(=O)CO 358.0, F-H in F (hydrogen fluoride) 570.3
  formed: C-F in OCF 487.8, C-H in CN(C=O)CCO 398.6

CN(CCc1ccccc1)C(=O)CC(C)(C)C + [H][H] (hydrogen) -> CC(C)CC(=O)N(C)CCc1ccccc1 + C (methane): ΔH -46.8 kJ/mol
  broken: C-C in CN(CCc1ccccc1)C(=O)CC(C)(C)C 358.7, H-H in [H][H] (hydrogen) 435.4
  formed: C-H in CC(C)CC(=O)N(C)CCc1ccccc1 402.9, C-H in C (methane) 438.0

CN(CCc1ccccc1)C(=O)CCN + ClCl (chlorine) -> Cl (hydrogen chloride) + CN(C(=O)CCN)C(Cl)Cc1ccccc1: ΔH -127.9 kJ/mol
  broken: H-C in CN(CCc1ccccc1)C(=O)CCN 407.2, Cl-Cl in ClCl (chlorine) 242.0
  formed: H-Cl in Cl (hydrogen chloride) 431.1, C-Cl in CN(C(=O)CCN)C(Cl)Cc1ccccc1 346.0